# Reaction energies (computed, gas phase, 298.15 K, ±0.02 to 0.04 eV)

{"reaction": "CC(=O)Oc1ccc([N+](=O)[O-])c(N(C)C)c1 + O[N+](=O)[O-] (nitric acid) → CC(=O)Oc1cc(N(C)C)c([N+](=O)[O-])c([N+](=O)[O-])c1 + O (water)", "heat_of_reaction_ev": -0.927}
{"reaction": "COC(=O)C1CCCCC1C#N + ClCl (chlorine) → N#CC1CCCCC1C(=O)OCCl + Cl (hydrogen chloride)", "heat_of_reaction_ev": -1.189}
{"reaction": "CCCC(Cl)Cl + ClCl (chlorine) → CCC(Cl)C(Cl)Cl + Cl (hydrogen chloride)", "heat_of_reaction_ev": -1.240}
{"reaction": "CC(C)(S)CF + C (methane) → CC(C)S + CCF", "heat_of_reaction_ev": 0.230}